A distorted molecule: computed positions (Å), displacements from the relaxed shape (Å), forces (eV/Å, ±0.009) and work on the way back, half of force times distance (eV); atoms in the order of the SMILES, hydrogens last

## CCC[C@@](N)(C#N)C(=O)OC

{"atoms": ["C", "C", "C", "C", "N", "C", "N", "C", "O", "O", "C", "H", "H", "H", "H", "H", "H", "H", "H", "H", "H", "H", "H"],
 "positions": [[-1.78, 1.89, -1.99], [-0.54, 1.74, -1.1], [-0.4, 0.26, -0.6], [0.77, 0.15, 0.29], [2.0, 0.44, -0.41], [0.63, 0.97, 1.55], [0.49, 1.64, 2.48], [0.92, -1.32, 0.75], [1.96, -1.9, 0.81], [-0.23, -1.78, 1.23], [-0.21, -3.13, 1.76], [-1.87, 2.92, -2.38], [-1.77, 1.2, -2.86], [-2.67, 1.69, -1.4], [0.36, 1.99, -1.72], [-0.56, 2.47, -0.29], [-1.27, 0.06, -0.01], [-0.29, -0.38, -1.39], [2.2, 1.43, -0.39], [2.81, 0.04, 0.07], [0.47, -3.15, 2.64], [0.13, -3.83, 0.98], [-1.21, -3.39, 2.07]],
 "displacements": [[0.0, -0.01, 0.0], [-0.01, 0.0, 0.03], [0.01, -0.06, -0.01], [-0.04, 0.01, -0.03], [-0.04, -0.01, -0.02], [0.0, 0.01, 0.0], [-0.02, 0.0, 0.0], [0.0, 0.0, -0.05], [0.0, 0.04, 0.0], [0.02, 0.01, 0.01], [-0.01, -0.01, 0.01], [-0.01, 0.01, 0.01], [-0.01, -0.01, -0.02], [0.01, 0.0, 0.01], [0.01, 0.01, 0.01], [0.01, 0.02, 0.01], [0.04, 0.0, 0.03], [0.01, 0.0, 0.02], [0.01, -0.02, 0.02], [-0.01, 0.04, 0.0], [0.0, 0.02, 0.05], [0.0, -0.01, 0.0], [0.01, -0.04, 0.02]],
 "forces": [[0.11, 0.59, -0.3], [0.61, -0.78, -1.67], [-0.82, 4.32, 1.81], [1.56, -0.78, 1.23], [0.68, 0.32, -0.1], [-0.35, -0.47, -0.73], [0.11, 0.01, 0.03], [-0.28, 0.85, 1.05], [0.85, -0.69, -0.31], [-0.95, -0.82, 0.03], [1.36, 0.11, 0.19], [0.07, -0.6, 0.21], [0.12, 0.27, 0.55], [-0.22, -0.1, -0.03], [-0.71, -0.24, 0.59], [-0.1, -0.26, 0.25], [-0.68, -0.46, 0.06], [0.19, -1.83, -2.26], [-0.27, 0.34, -0.22], [-0.35, -0.35, 0.02], [-0.55, -0.13, -0.87], [-0.11, 0.44, 0.53], [-0.27, 0.27, -0.07]],
 "work": [[0.0], [0.03], [0.14], [0.05], [0.01], [0.0], [0.0], [0.03], [0.01], [0.01], [0.01], [0.0], [0.01], [0.0], [0.0], [0.0], [0.01], [0.02], [0.01], [0.01], [0.02], [0.0], [0.01]]}

Sum of the work: 0.40 eV. Energy above the relaxed shape: 0.43 eV